Computed conformers (isolated molecules, atoms numbered as in the SMILES, hydrogens last, from a machine-learned potential, ±0.4 kJ/mol):

**NCN1CCO[C@H]([N+](=O)[O-])C1**

{"conformer": "1", "shape": "H12-N1-C2-N3 -48°; N1-C2-N3-C4 169°; O6-C7-N8-O9 178°; C2 on N3 equatorial; N8 on C7 axial", "relative_energy_kj_per_mol": 0.0}
{"conformer": "2", "shape": "H12-N1-C2-N3 -169°; N1-C2-N3-C4 66°; O6-C7-N8-O9 -3°; C2 on N3 equatorial; N8 on C7 axial", "relative_energy_kj_per_mol": 0.5}
{"conformer": "3", "shape": "H12-N1-C2-N3 -69°; N1-C2-N3-C4 173°; O6-C7-N8-O9 -4°; C2 on N3 equatorial; N8 on C7 axial", "relative_energy_kj_per_mol": 1.4}
{"conformer": "4", "shape": "H12-N1-C2-N3 -63°; N1-C2-N3-C4 -63°; O6-C7-N8-O9 177°; C2 on N3 equatorial; N8 on C7 axial", "relative_energy_kj_per_mol": 2.2}
{"conformer": "5", "shape": "H12-N1-C2-N3 -97°; N1-C2-N3-C4 -62°; O6-C7-N8-O9 -2°; C2 on N3 equatorial; N8 on C7 axial", "relative_energy_kj_per_mol": 3.7}

**NN1CCO[C@H](C=O)C1**

{"conformer": "1", "shape": "H10-N1-N2-C3 82°; O5-C6-C7-O8 -167°; N1 on N2 equatorial; C7 on C6 equatorial", "relative_energy_kj_per_mol": 0.0}
{"conformer": "2", "shape": "H10-N1-N2-C3 -78°; O5-C6-C7-O8 -168°; N1 on N2 equatorial; C7 on C6 equatorial", "relative_energy_kj_per_mol": 1.7}
{"conformer": "3", "shape": "H10-N1-N2-C3 -78°; O5-C6-C7-O8 -3°; N1 on N2 equatorial; C7 on C6 equatorial", "relative_energy_kj_per_mol": 10.6}
{"conformer": "4", "shape": "H10-N1-N2-C3 81°; O5-C6-C7-O8 -4°; N1 on N2 equatorial; C7 on C6 equatorial", "relative_energy_kj_per_mol": 11.5}
{"conformer": "5", "shape": "H10-N1-N2-C3 -173°; O5-C6-C7-O8 -1°; N1 on N2 equatorial; C7 on C6 equatorial", "relative_energy_kj_per_mol": 21.7}

**NN1CCO[C@H](F)C1**

{"conformer": "1", "shape": "H9-N1-N2-C3 161°; N1 on N2 equatorial; F7 on C6 axial", "relative_energy_kj_per_mol": 0.0}
{"conformer": "2", "shape": "H9-N1-N2-C3 -149°; N1 on N2 axial; F7 on C6 axial", "relative_energy_kj_per_mol": 4.4}
{"conformer": "3", "shape": "H9-N1-N2-C3 82°; N1 on N2 equatorial; F7 on C6 equatorial", "relative_energy_kj_per_mol": 6.8}
{"conformer": "4", "shape": "H9-N1-N2-C3 45°; N1 on N2 axial; F7 on C6 axial", "relative_energy_kj_per_mol": 9.2}
{"conformer": "5", "shape": "H9-N1-N2-C3 67°; N1 on N2 equatorial; F7 on C6 axial", "relative_energy_kj_per_mol": 9.8}

**O=C(O)[C@H]1CN(Cl)CCO1**

{"conformer": "1", "shape": "O1-C2-O3-H11 -179°; O1-C2-C4-C5 54°; C2 on C4 equatorial; Cl7 on N6 equatorial; hydrogen bond O3-H···O10 1.91 Å", "relative_energy_kj_per_mol": 0.0}
{"conformer": "2", "shape": "O1-C2-O3-H11 -179°; O1-C2-C4-C5 53°; C2 on C4 equatorial; Cl7 on N6 axial; hydrogen bond O3-H···O10 1.91 Å", "relative_energy_kj_per_mol": 5.0}
{"conformer": "3", "shape": "O1-C2-O3-H11 -1°; O1-C2-C4-C5 26°; C2 on C4 equatorial; Cl7 on N6 equatorial", "relative_energy_kj_per_mol": 7.4}
{"conformer": "4", "shape": "O1-C2-O3-H11 0°; O1-C2-C4-C5 -115°; C2 on C4 equatorial; Cl7 on N6 equatorial", "relative_energy_kj_per_mol": 7.6}
{"conformer": "5", "shape": "O1-C2-O3-H11 0°; O1-C2-C4-C5 -113°; C2 on C4 equatorial; Cl7 on N6 axial", "relative_energy_kj_per_mol": 12.7}